**Bond dissociation enthalpies (calculated, gas phase, 298.15 K, some bonds left out, ±0.5 kcal/mol)**

**CC(=O)C1CCCC(Br)N1**

bond: radicals formed, bond dissociation enthalpy (kcal/mol)
C-H: CC(=O)C1[CH]CCC(Br)N1 + [H], 100.9
N-H: CC(=O)C1CCCC(Br)[N]1 + [H], 100.7
C-H: CC(=O)C1C[CH]CC(Br)N1 + [H], 99.8
C-H: CC(=O)C1CCC[C](Br)N1 + [H], 97.3
C-H: [CH2]C(=O)C1CCCC(Br)N1 + [H], 96.5
C-C: [CH3] + O=[C]C1CCCC(Br)N1, 86.0
C-C: C[C]=O + BrC1CCC[CH]N1, 78.0
C-Br: CC(=O)C1CCC[CH]N1 + [Br], 70.6

**CCC(N)=O**

N-H: CCC([NH])=O + [H], 111.5
C-H: [CH2]CC(N)=O + [H], 101.6
C-N: CC[C]=O + [NH2], 98.1
C-H: C[CH]C(N)=O + [H], 93.7
C-C: [CH2]C + N[C]=O, 86.8
C-C: [CH3] + [CH2]C(N)=O, 86.6

**COC(=O)C(O)C(=O)OCc1ccccc1**

C-H: COC(=O)C(O)C(=O)OCc1[c]cccc1 + [H], 113.9
C-H: COC(=O)C(O)C(=O)OCc1c[c]ccc1 + [H], 112.9
C-H: COC(=O)C(O)C(=O)OCc1cc[c]cc1 + [H], 112.8
O-H: COC(=O)C([O])C(=O)OCc1ccccc1 + [H], 112.2
C-C: [CH2]OC(=O)C(O)C(=O)OC + [c]1ccccc1, 103.4
C-O: COC(=O)C(O)[C]=O + [O]Cc1ccccc1, 100.6
C-H: [CH2]OC(=O)C(O)C(=O)OCc1ccccc1 + [H], 100.5
C-O: C[O] + O=[C]C(O)C(=O)OCc1ccccc1, 100.3
C-O: COC(=O)[CH]C(=O)OCc1ccccc1 + [OH], 90.4
C-O: [CH3] + [O]C(=O)C(O)C(=O)OCc1ccccc1, 89.3
C-H: COC(=O)C(O)C(=O)O[CH]c1ccccc1 + [H], 88.0
C-H: COC(=O)[C](O)C(=O)OCc1ccccc1 + [H], 83.1
C-O: COC(=O)C(O)C([O])=O + [CH2]c1ccccc1, 78.9
C-C: CO[C]=O + O=C([CH]O)OCc1ccccc1, 75.3
C-C: COC(=O)[CH]O + O=[C]OCc1ccccc1, 74.9

**N#CCNC(=O)C(N)CO**

N-H: N#CC[N]C(=O)C(N)CO + [H], 112.1
C-C: [C]#N + [CH2]NC(=O)C(N)CO, 109.7
O-H: N#CCNC(=O)C(N)C[O] + [H], 107.2
N-H: N#CCNC(=O)C([NH])CO + [H], 101.9
C-N: N#CC[NH] + NC([C]=O)CO, 99.9
C-O: [CH2]C(N)C(=O)NCC#N + [OH], 97.4
C-H: N#CCNC(=O)C(N)[CH]O + [H], 93.8
C-N: [CH2]C#N + [NH]C(=O)C(N)CO, 88.6
C-H: N#CCNC(=O)[C](N)CO + [H], 87.4
C-C: N#CCN[C]=O + N[CH]CO, 86.7
C-N: N#CCNC(=O)[CH]CO + [NH2], 85.7
C-H: N#C[CH]NC(=O)C(N)CO + [H], 84.4
C-C: N#CCNC(=O)[CH]N + [CH2]O, 77.2